## Enthalpies of homolysis (calculated, isolated molecules, 298.15 K, ±2 kJ/mol)

### FCC#CCCl

bond: radicals formed | enthalpy of homolysis (kJ/mol)
- C-F: [F] (fluorine atom) + [CH2]C#CCCl | 406
- C-C: [CH2]F + [C]#CCCl | 516
- C-C: [C]#CCF + [CH2]Cl | 503
- C-Cl: [CH2]C#CCF + [Cl] (chlorine atom) | 290
- C-H: F[CH]C#CCCl + [H] (hydrogen atom) | 369
- C-H: FCC#C[CH]Cl + [H] (hydrogen atom) | 363

### CC(C)(C)c1cc2cccc(Br)c2[nH]1

- C-C: [CH3] (methyl radical) + C[C](C)c1cc2cccc(Br)c2[nH]1 | 309
- C-C: C[C](C)C (tert-butyl radical) + Brc1cccc2c[c][nH]c12 | 454
- C-Br: CC(C)(C)c1cc2ccc[c]c2[nH]1 + [Br] (bromine atom) | 355
- C-H: [CH2]C(C)(C)c1cc2cccc(Br)c2[nH]1 + [H] (hydrogen atom) | 427
- C-H: CC(C)(C)c1[c]c2cccc(Br)c2[nH]1 + [H] (hydrogen atom) | 500
- C-H: CC(C)(C)c1cc2[c]ccc(Br)c2[nH]1 + [H] (hydrogen atom) | 475
- C-H: CC(C)(C)c1cc2c[c]cc(Br)c2[nH]1 + [H] (hydrogen atom) | 473
- C-H: CC(C)(C)c1cc2cc[c]c(Br)c2[nH]1 + [H] (hydrogen atom) | 478
- N-H: CC(C)(C)C1=Cc2cccc(Br)c2[N]1 + [H] (hydrogen atom) | 391